Reaction enthalpies from bond strengths, calculated (gas phase, 298.15 K, bond dissociation enthalpies in kJ/mol, ±3 kJ/mol)

N#Cc1nc2ccc([N+](=O)[O-])cc2[nH]1 + methane (C) → Cc1ccc2nc(C#N)[nH]c2c1 + O=[NH+][O-]: ΔH 14.1 kJ/mol
  broken: C-N in N#Cc1nc2ccc([N+](=O)[O-])cc2[nH]1 305.5, C-H in methane (C) 438.0
  formed: C-C in Cc1ccc2nc(C#N)[nH]c2c1 434.9, N-H in O=[NH+][O-] 294.5